Calculated bond strengths (isolated molecules, 298.15 K, ±0.03 eV):

CC(=O)Nc1cccc(C(=O)CC2CC2)c1

bond: radicals formed | bond dissociation enthalpy (eV)
- C-C: CC(=O)Nc1cccc([C]=O)c1 + [CH2]C1CC1 | 3.536
- C-N: C[C]=O + [NH]c1cccc(C(=O)CC2CC2)c1 | 3.631
- C-H: CC(=O)Nc1cccc(C(=O)[CH]C2CC2)c1 + [H] | 3.806
- C-C: [CH3] + O=[C]Nc1cccc(C(=O)CC2CC2)c1 | 3.824
- C-C: [CH2]C(=O)c1cccc(NC(C)=O)c1 + [CH]1CC1 | 4.019
- N-H: CC(=O)[N]c1cccc(C(=O)CC2CC2)c1 + [H] | 4.215
- C-H: [CH2]C(=O)Nc1cccc(C(=O)CC2CC2)c1 + [H] | 4.246
- C-C: CC(=O)Nc1c[c]ccc1 + O=[C]CC1CC1 | 4.263
- C-H: CC(=O)Nc1cccc(C(=O)C[C]2CC2)c1 + [H] | 4.627
- C-H: CC(=O)Nc1cccc(C(=O)CC2[CH]C2)c1 + [H] | 4.715
- C-N: CC([NH])=O + O=C(CC1CC1)c1c[c]ccc1 | 4.782
- C-H: CC(=O)Nc1[c]c(C(=O)CC2CC2)ccc1 + [H] | 4.855
- C-H: CC(=O)Nc1cc[c]c(C(=O)CC2CC2)c1 + [H] | 4.885
- C-H: CC(=O)Nc1c[c]cc(C(=O)CC2CC2)c1 + [H] | 4.889
- C-H: CC(=O)Nc1[c]ccc(C(=O)CC2CC2)c1 + [H] | 4.919

CC(=O)Nc1cccc(C(=O)CC=O)c1

- C-C: CC(=O)Nc1cccc([C]=O)c1 + [CH2]C=O | 3.294
- C-C: [CH2]C(=O)c1cccc(NC(C)=O)c1 + [CH]=O | 3.303
- C-N: C[C]=O + [NH]c1cccc(C(=O)CC=O)c1 | 3.646
- C-C: [CH3] + O=[C]Nc1cccc(C(=O)CC=O)c1 | 3.831
- C-H: CC(=O)Nc1cccc(C(=O)C[C]=O)c1 + [H] | 3.882
- C-H: CC(=O)Nc1cccc(C(=O)[CH]C=O)c1 + [H] | 3.893
- N-H: CC(=O)[N]c1cccc(C(=O)CC=O)c1 + [H] | 4.243
- C-H: [CH2]C(=O)Nc1cccc(C(=O)CC=O)c1 + [H] | 4.247
- C-C: CC(=O)Nc1c[c]ccc1 + O=[C]CC=O | 4.300
- C-N: CC([NH])=O + O=CCC(=O)c1c[c]ccc1 | 4.778
- C-H: CC(=O)Nc1[c]c(C(=O)CC=O)ccc1 + [H] | 4.887
- C-H: CC(=O)Nc1c[c]cc(C(=O)CC=O)c1 + [H] | 4.889
- C-H: CC(=O)Nc1cc[c]c(C(=O)CC=O)c1 + [H] | 4.895
- C-H: CC(=O)Nc1[c]ccc(C(=O)CC=O)c1 + [H] | 4.911

CC(=O)Nc1cccc(C(=O)CCN)c1

- C-C: [CH2]C(=O)c1cccc(NC(C)=O)c1 + [CH2]N | 3.394
- C-N: C[C]=O + [NH]c1cccc(C(=O)CCN)c1 | 3.633
- C-C: CC(=O)Nc1cccc([C]=O)c1 + [CH2]CN | 3.747
- C-N: [CH2]CC(=O)c1cccc(NC(C)=O)c1 + [NH2] | 3.767
- C-C: [CH3] + NCCC(=O)c1cccc(N[C]=O)c1 | 3.825
- C-H: CC(=O)Nc1cccc(C(=O)C[CH]N)c1 + [H] | 4.018
- C-H: CC(=O)Nc1cccc(C(=O)[CH]CN)c1 + [H] | 4.048
- N-H: CC(=O)[N]c1cccc(C(=O)CCN)c1 + [H] | 4.210
- C-H: [CH2]C(=O)Nc1cccc(C(=O)CCN)c1 + [H] | 4.246
- C-C: CC(=O)Nc1c[c]ccc1 + NCC[C]=O | 4.294
- N-H: CC(=O)Nc1cccc(C(=O)CC[NH])c1 + [H] | 4.365
- C-N: CC([NH])=O + NCCC(=O)c1c[c]ccc1 | 4.780
- C-H: CC(=O)Nc1[c]c(C(=O)CCN)ccc1 + [H] | 4.868
- C-H: CC(=O)Nc1cc[c]c(C(=O)CCN)c1 + [H] | 4.885
- C-H: CC(=O)Nc1c[c]cc(C(=O)CCN)c1 + [H] | 4.892
- C-H: CC(=O)Nc1[c]ccc(C(=O)CCN)c1 + [H] | 4.913

CC(=O)Nc1cccc(C(=O)CCl)c1

- C-Cl: [CH2]C(=O)c1cccc(NC(C)=O)c1 + [Cl] | 3.267
- C-C: CC(=O)Nc1cccc([C]=O)c1 + [CH2]Cl | 3.459
- C-N: C[C]=O + [NH]c1cccc(C(=O)CCl)c1 | 3.648
- C-C: [CH3] + O=[C]Nc1cccc(C(=O)CCl)c1 | 3.834
- C-H: CC(=O)Nc1cccc(C(=O)[CH]Cl)c1 + [H] | 3.898
- N-H: CC(=O)[N]c1cccc(C(=O)CCl)c1 + [H] | 4.213
- C-C: CC(=O)Nc1c[c]ccc1 + O=[C]CCl | 4.244
- C-H: [CH2]C(=O)Nc1cccc(C(=O)CCl)c1 + [H] | 4.248
- C-N: CC([NH])=O + O=C(CCl)c1c[c]ccc1 | 4.785
- C-H: CC(=O)Nc1[c]c(C(=O)CCl)ccc1 + [H] | 4.845
- C-H: CC(=O)Nc1cc[c]c(C(=O)CCl)c1 + [H] | 4.888
- C-H: CC(=O)Nc1c[c]cc(C(=O)CCl)c1 + [H] | 4.900
- C-H: CC(=O)Nc1[c]ccc(C(=O)CCl)c1 + [H] | 4.917

CC(=O)Nc1cccc(C(=O)CF)c1

- C-C: CC(=O)Nc1cccc([C]=O)c1 + [CH2]F | 3.553
- C-N: C[C]=O + [NH]c1cccc(C(=O)CF)c1 | 3.647
- C-C: [CH3] + O=[C]Nc1cccc(C(=O)CF)c1 | 3.831
- C-H: CC(=O)Nc1cccc(C(=O)[CH]F)c1 + [H] | 3.931
- N-H: CC(=O)[N]c1cccc(C(=O)CF)c1 + [H] | 4.232
- C-H: [CH2]C(=O)Nc1cccc(C(=O)CF)c1 + [H] | 4.245
- C-C: CC(=O)Nc1c[c]ccc1 + O=[C]CF | 4.248
- C-F: [CH2]C(=O)c1cccc(NC(C)=O)c1 + [F] | 4.437
- C-N: CC([NH])=O + O=C(CF)c1c[c]ccc1 | 4.779
- C-H: CC(=O)Nc1[c]c(C(=O)CF)ccc1 + [H] | 4.827
- C-H: CC(=O)Nc1cc[c]c(C(=O)CF)c1 + [H] | 4.868
- C-H: CC(=O)Nc1c[c]cc(C(=O)CF)c1 + [H] | 4.898
- C-H: CC(=O)Nc1[c]ccc(C(=O)CF)c1 + [H] | 4.904

CC(=O)Nc1cccc(C(=O)CN(C)C)c1

- C-N: [CH2]C(=O)c1cccc(NC(C)=O)c1 + C[N]C | 3.145
- C-C: CC(=O)Nc1cccc([C]=O)c1 + [CH2]N(C)C | 3.253
- C-H: CC(=O)Nc1cccc(C(=O)[CH]N(C)C)c1 + [H] | 3.323
- C-N: C[N]CC(=O)c1cccc(NC(C)=O)c1 + [CH3] | 3.422
- C-N: C[C]=O + CN(C)CC(=O)c1cccc([NH])c1 | 3.628
- C-C: [CH3] + CN(C)CC(=O)c1cccc(N[C]=O)c1 | 3.817
- C-H: [CH2]N(C)CC(=O)c1cccc(NC(C)=O)c1 + [H] | 4.019
- N-H: CC(=O)[N]c1cccc(C(=O)CN(C)C)c1 + [H] | 4.177
- C-C: CC(=O)Nc1c[c]ccc1 + CN(C)C[C]=O | 4.183
- C-H: [CH2]C(=O)Nc1cccc(C(=O)CN(C)C)c1 + [H] | 4.259
- C-N: CC([NH])=O + CN(C)CC(=O)c1c[c]ccc1 | 4.771
- C-H: CC(=O)Nc1[c]c(C(=O)CN(C)C)ccc1 + [H] | 4.851
- C-H: CC(=O)Nc1cc[c]c(C(=O)CN(C)C)c1 + [H] | 4.878
- C-H: CC(=O)Nc1c[c]cc(C(=O)CN(C)C)c1 + [H] | 4.883
- C-H: CC(=O)Nc1[c]ccc(C(=O)CN(C)C)c1 + [H] | 4.899

CC(=O)Nc1cccc(C(=O)CN)c1

- C-H: CC(=O)Nc1cccc(C(=O)[CH]N)c1 + [H] | 3.270
- C-C: CC(=O)Nc1cccc([C]=O)c1 + [CH2]N | 3.379
- C-N: [CH2]C(=O)c1cccc(NC(C)=O)c1 + [NH2] | 3.495
- C-N: C[C]=O + [NH]c1cccc(C(=O)CN)c1 | 3.637
- C-C: [CH3] + NCC(=O)c1cccc(N[C]=O)c1 | 3.828
- N-H: CC(=O)[N]c1cccc(C(=O)CN)c1 + [H] | 4.221
- C-H: [CH2]C(=O)Nc1cccc(C(=O)CN)c1 + [H] | 4.247
- C-C: CC(=O)Nc1c[c]ccc1 + NC[C]=O | 4.252
- N-H: CC(=O)Nc1cccc(C(=O)C[NH])c1 + [H] | 4.346
- C-N: CC([NH])=O + NCC(=O)c1c[c]ccc1 | 4.780
- C-H: CC(=O)Nc1[c]c(C(=O)CN)ccc1 + [H] | 4.860
- C-H: CC(=O)Nc1cc[c]c(C(=O)CN)c1 + [H] | 4.876
- C-H: CC(=O)Nc1c[c]cc(C(=O)CN)c1 + [H] | 4.893
- C-H: CC(=O)Nc1[c]ccc(C(=O)CN)c1 + [H] | 4.915

CC(=O)Nc1cccc(C(=O)COC(C)=O)c1

- C-O: [CH2]C(=O)c1cccc(NC(C)=O)c1 + CC([O])=O | 3.526
- C-C: CC(=O)Nc1cccc([C]=O)c1 + [CH2]OC(C)=O | 3.571
- C-N: C[C]=O + CC(=O)OCC(=O)c1cccc([NH])c1 | 3.640
- C-C: [CH3] + CC(=O)OCC(=O)c1cccc(N[C]=O)c1 | 3.832
- C-H: CC(=O)Nc1cccc(C(=O)[CH]OC(C)=O)c1 + [H] | 3.916
- C-C: CC(=O)Nc1cccc(C(=O)CO[C]=O)c1 + [CH3] | 4.146
- N-H: CC(=O)[N]c1cccc(C(=O)COC(C)=O)c1 + [H] | 4.218
- C-H: [CH2]C(=O)Nc1cccc(C(=O)COC(C)=O)c1 + [H] | 4.247
- C-H: [CH2]C(=O)OCC(=O)c1cccc(NC(C)=O)c1 + [H] | 4.283
- C-C: CC(=O)Nc1c[c]ccc1 + CC(=O)OC[C]=O | 4.296
- C-O: CC(=O)Nc1cccc(C(=O)C[O])c1 + C[C]=O | 4.364
- C-N: CC([NH])=O + CC(=O)OCC(=O)c1c[c]ccc1 | 4.787
- C-H: CC(=O)Nc1[c]c(C(=O)COC(C)=O)ccc1 + [H] | 4.840
- C-H: CC(=O)Nc1cc[c]c(C(=O)COC(C)=O)c1 + [H] | 4.874
- C-H: CC(=O)Nc1c[c]cc(C(=O)COC(C)=O)c1 + [H] | 4.896
- C-H: CC(=O)Nc1[c]ccc(C(=O)COC(C)=O)c1 + [H] | 4.905